Bonds broken and formed (computed, isolated molecules, 298.15 K, bond dissociation enthalpies in kJ/mol, ±2 kJ/mol)

CC(Br)CCN(C)C + hydrogen fluoride, F -> fluoromethane, CF + CN(C)CCCBr
Broken: C-C in CC(Br)CCN(C)C 377, F-H in hydrogen fluoride, F 570
Formed: C-F in fluoromethane, CF 461, C-H in CN(C)CCCBr 415
ΔH = 947 - 876 = 71 kJ/mol

CC(Br)CCS(C)(=O)=O + ammonia, N -> CS(=O)(=O)CN + CC(C)Br
Broken: C-C in CC(Br)CCS(C)(=O)=O 382, N-H in ammonia, N 449
Formed: C-N in CS(=O)(=O)CN 376, C-H in CC(C)Br 417
ΔH = 831 - 793 = 38 kJ/mol